Computed conformers (isolated molecules, atoms numbered as in the SMILES, hydrogens last, ±0.4 kJ/mol)

CC(=O)COC(=O)c1ccccc1

conformer,shape,ΔE (kJ/mol)
1,C1-C2-C4-O5 -2°; C2-C4-O5-C6 -81°; C4-O5-C6-O7 2°; O5-C6-C8-C9 0°,0.00
2,C1-C2-C4-O5 171°; C2-C4-O5-C6 -72°; C4-O5-C6-O7 -5°; O5-C6-C8-C9 -4°,0.08
3,C1-C2-C4-O5 2°; C2-C4-O5-C6 -180°; C4-O5-C6-O7 0°; O5-C6-C8-C9 179°,3.62
4,C1-C2-C4-O5 -179°; C2-C4-O5-C6 -179°; C4-O5-C6-O7 0°; O5-C6-C8-C9 0°,6.44

CC(=O)NCOC(=O)c1cccc(C(=O)O)c1

conformer,shape,ΔE (kJ/mol)
1,C1-C2-N4-C5 -173°; C2-N4-C5-O6 91°; N4-C5-O6-C7 69°; C5-O6-C7-O8 -1°; O6-C7-C9-C10 -180°,0.00
2,C1-C2-N4-C5 -175°; C2-N4-C5-O6 91°; N4-C5-O6-C7 69°; C5-O6-C7-O8 -1°; O6-C7-C9-C10 -177°,0.18
3,C1-C2-N4-C5 -13°; C2-N4-C5-O6 -76°; N4-C5-O6-C7 -72°; C5-O6-C7-O8 -1°; O6-C7-C9-C10 179°,7.69
4,C1-C2-N4-C5 172°; C2-N4-C5-O6 -84°; N4-C5-O6-C7 -176°; C5-O6-C7-O8 2°; O6-C7-C9-C10 -176°,10.21
5,C1-C2-N4-C5 -172°; C2-N4-C5-O6 83°; N4-C5-O6-C7 174°; C5-O6-C7-O8 -3°; O6-C7-C9-C10 -7°,11.07

CC(=O)NCOC(=O)c1cccc(C)c1

conformer,shape,ΔE (kJ/mol)
1,C1-C2-N4-C5 173°; C2-N4-C5-O6 -91°; N4-C5-O6-C7 -69°; C5-O6-C7-O8 1°; O6-C7-C9-C10 -2°,0.00
2,C1-C2-N4-C5 -172°; C2-N4-C5-O6 89°; N4-C5-O6-C7 69°; C5-O6-C7-O8 -1°; O6-C7-C9-C10 -178°,0.00
3,C1-C2-N4-C5 -14°; C2-N4-C5-O6 -76°; N4-C5-O6-C7 -72°; C5-O6-C7-O8 -1°; O6-C7-C9-C10 0°,9.07
4,C1-C2-N4-C5 -15°; C2-N4-C5-O6 -76°; N4-C5-O6-C7 -73°; C5-O6-C7-O8 -1°; O6-C7-C9-C10 178°,9.46
5,C1-C2-N4-C5 177°; C2-N4-C5-O6 -88°; N4-C5-O6-C7 180°; C5-O6-C7-O8 2°; O6-C7-C9-C10 1°,12.84

CC(=O)NCOC(=O)c1cccc(C2CC2)c1

conformer,shape,ΔE (kJ/mol)
1,C1-C2-N4-C5 -173°; C2-N4-C5-O6 88°; N4-C5-O6-C7 69°; C5-O6-C7-O8 0°; O6-C7-C9-C10 -176°,0.00
2,C1-C2-N4-C5 175°; C2-N4-C5-O6 -88°; N4-C5-O6-C7 -68°; C5-O6-C7-O8 -1°; O6-C7-C9-C10 177°,0.69
3,C1-C2-N4-C5 173°; C2-N4-C5-O6 -89°; N4-C5-O6-C7 -69°; C5-O6-C7-O8 0°; O6-C7-C9-C10 173°,4.85
4,C1-C2-N4-C5 -172°; C2-N4-C5-O6 89°; N4-C5-O6-C7 69°; C5-O6-C7-O8 -1°; O6-C7-C9-C10 2°,5.03
5,C1-C2-N4-C5 172°; C2-N4-C5-O6 -84°; N4-C5-O6-C7 -175°; C5-O6-C7-O8 2°; O6-C7-C9-C10 4°,13.39

CC(=O)NCOC(=O)c1cccc(Cl)c1

conformer,shape,ΔE (kJ/mol)
1,C1-C2-N4-C5 174°; C2-N4-C5-O6 -89°; N4-C5-O6-C7 -69°; C5-O6-C7-O8 1°; O6-C7-C9-C10 -2°,0.00
2,C1-C2-N4-C5 174°; C2-N4-C5-O6 -89°; N4-C5-O6-C7 -69°; C5-O6-C7-O8 1°; O6-C7-C9-C10 178°,0.28
3,C1-C2-N4-C5 177°; C2-N4-C5-O6 -89°; N4-C5-O6-C7 -68°; C5-O6-C7-O8 0°; O6-C7-C9-C10 178°,0.32
4,C1-C2-N4-C5 -14°; C2-N4-C5-O6 -76°; N4-C5-O6-C7 -73°; C5-O6-C7-O8 -1°; O6-C7-C9-C10 -2°,9.99

CC(=O)NCOC(=O)c1cccc(OC(C)=O)c1

conformer,shape,ΔE (kJ/mol)
1,C1-C2-N4-C5 172°; C2-N4-C5-O6 -89°; N4-C5-O6-C7 -69°; C5-O6-C7-O8 1°; O6-C7-C9-C10 177°,0.00
2,C1-C2-N4-C5 172°; C2-N4-C5-O6 -87°; N4-C5-O6-C7 -69°; C5-O6-C7-O8 1°; O6-C7-C9-C10 -180°,0.16
3,C1-C2-N4-C5 173°; C2-N4-C5-O6 -91°; N4-C5-O6-C7 -69°; C5-O6-C7-O8 1°; O6-C7-C9-C10 -1°,0.66
4,C1-C2-N4-C5 177°; C2-N4-C5-O6 -89°; N4-C5-O6-C7 -69°; C5-O6-C7-O8 1°; O6-C7-C9-C10 178°,0.92
5,C1-C2-N4-C5 172°; C2-N4-C5-O6 -89°; N4-C5-O6-C7 -69°; C5-O6-C7-O8 -1°; O6-C7-C9-C10 175°,0.95